Computed bond strengths (isolated molecules, 298.15 K, ±0.6 kcal/mol)

**CS(=O)(=O)CNC(=O)c1ccccc1**

bond	radicals formed	bond dissociation enthalpy (kcal/mol)
C-H	CS(=O)(=O)CNC(=O)c1c[c]ccc1 + [H]	113.1
C-H	CS(=O)(=O)CNC(=O)c1cc[c]cc1 + [H]	113.0
C-H	CS(=O)(=O)CNC(=O)c1[c]cccc1 + [H]	111.0
N-H	CS(=O)(=O)C[N]C(=O)c1ccccc1 + [H]	108.9
C-H	[CH2]S(=O)(=O)CNC(=O)c1ccccc1 + [H]	104.3
C-C	CS(=O)(=O)CN[C]=O + [c]1ccccc1	103.3
C-N	[CH2]S(C)(=O)=O + [NH]C(=O)c1ccccc1	98.2
C-N	CS(=O)(=O)C[NH] + O=[C]c1ccccc1	97.9
C-H	CS(=O)(=O)[CH]NC(=O)c1ccccc1 + [H]	92.9
C-S	[CH3] + O=C(NC[S](=O)=O)c1ccccc1	72.1
C-S	C[S](=O)=O + [CH2]NC(=O)c1ccccc1	66.0

**CSC(C#N)NC(=O)c1ccccc1**

bond	radicals formed	bond dissociation enthalpy (kcal/mol)
C-H	CSC(C#N)NC(=O)c1cc[c]cc1 + [H]	113.1
C-H	CSC(C#N)NC(=O)c1c[c]ccc1 + [H]	113.0
C-H	CSC(C#N)NC(=O)c1[c]cccc1 + [H]	111.3
N-H	CSC(C#N)[N]C(=O)c1ccccc1 + [H]	105.8
C-C	CS[CH]NC(=O)c1ccccc1 + [C]#N	105.8
C-C	CSC(C#N)N[C]=O + [c]1ccccc1	102.8
C-H	[CH2]SC(C#N)NC(=O)c1ccccc1 + [H]	95.3
C-N	CSC([NH])C#N + O=[C]c1ccccc1	95.1
C-H	CS[C](C#N)NC(=O)c1ccccc1 + [H]	84.4
C-S	[CH3] + N#CC([S])NC(=O)c1ccccc1	76.9
C-N	CS[CH]C#N + [NH]C(=O)c1ccccc1	75.6
C-S	C[S] + N#C[CH]NC(=O)c1ccccc1	56.4